**Enthalpies of isomers of C6H11N5O4 (calculated, gas phase, 298.15 K, machine-learned potential, ±0.7 kcal/mol)**

isomer,ΔH relative to the lowest isomer listed (kcal/mol)
CN[C@](N)(CO)OC(=O)n1cnnc1O,0.0
COC(=O)NC[C@H](NCO)c1nnon1,45.7